Isomers, calculated (isolated molecules, 298.15 K, machine-learned potential, ±1.4 kJ/mol):

**C14H13F**

| isomer | ΔH relative to the lowest isomer listed (kJ/mol) |
| --- | --- |
| CC#C[C@@H]1C[C@H]1/C=C/c1ccc(F)cc1 | 0 |
| CC#C[C@@H]1C[C@H]1/C=C\c1ccc(F)cc1 | 0 |
| CC#C[C@@H]1C[C@@H]1/C=C/c1ccc(F)cc1 | 1 |
| CC#C[C@@H]1C[C@@H]1/C=C\c1ccc(F)cc1 | 3 |

**C5H8ClNO2**

| isomer | ΔH relative to the lowest isomer listed (kJ/mol) |
| --- | --- |
| O=C1C[C@@H](Cl)CN1CO | 0 |
| N[C@@H]1COC(=O)[C@@H]1CCl | 13 |
| O=C1N[C@@H](CCO)[C@@H]1Cl | 83 |
| O=C(O)[C@@H](Cl)NC1CC1 | 84 |
| COC(=O)C/C=N/CCl | 85 |
| O=C(O)[C@@H]1CCN(Cl)C1 | 94 |